# Bond lengths and angles of CCc1ccoc1S(=O)(=O)[C@@H]1CC[C@H]2CCC[C@@H]2C1 (computed, isolated molecules, atoms numbered as in the SMILES, hydrogens last)

bond: length (Å)
C1-C2: 1.528
C2-C3: 1.495
C3:C4: 1.434
C4:C5: 1.356
C5:O6: 1.353
O6:C7: 1.365
C7-S8: 1.745
S8=O9: 1.431
S8=O10: 1.435
S8-C11: 1.784
C11-C12: 1.532
C12-C13: 1.531
C13-C14: 1.516
C14-C15: 1.524
C15-C16: 1.549
C16-C17: 1.550
C17-C18: 1.525
C18-C19: 1.518
C7:C3: 1.365
C19-C11: 1.529
C18-C14: 1.525

angle: value (degrees)
C1-C2-C3: 111.8
C2-C3-C4: 126.2
C2-C3-C7: 129.2
C4-C3-C7: 104.5
C3-C4-C5: 106.9
C4-C5-O6: 110.9
C5-O6-C7: 106.0
O6-C7-S8: 116.0
O6-C7-C3: 111.6
S8-C7-C3: 132.3
C7-S8-O9: 108.7
C7-S8-O10: 106.0
C7-S8-C11: 103.4
O9-S8-O10: 120.4